## Bond dissociation enthalpies of CC(C)(C)c1nc(C(O)c2ccncc2)cc2[nH]nc(C=NO)c12, calculated (gas phase, 298.15 K, machine-learned potential, ±0.03 eV)

bond: radicals formed; bond dissociation enthalpy (eV)
- N-O: CC(C)(C)c1nc(C(O)c2ccncc2)cc2[nH]nc(C=[N])c12 + hydroxyl radical, [OH]; 2.650
- C-C: methyl radical, [CH3] + C[C](C)c1nc(C(O)c2ccncc2)cc2[nH]nc(C=NO)c12; 3.168
- C-H: CC(C)(C)c1nc([C](O)c2ccncc2)cc2[nH]nc(C=NO)c12 + hydrogen atom, [H]; 3.230
- C-O: CC(C)(C)c1nc([CH]c2ccncc2)cc2[nH]nc(C=NO)c12 + hydroxyl radical, [OH]; 3.450
- O-H: CC(C)(C)c1nc(C(O)c2ccncc2)cc2[nH]nc(C=N[O])c12 + hydrogen atom, [H]; 3.571
- C-C: CC(C)(C)c1nc([CH]O)cc2[nH]nc(C=NO)c12 + [c]1ccncc1; 3.608
- C-C: CC(C)(C)c1n[c]cc2[nH]nc(C=NO)c12 + O[CH]c1ccncc1; 3.749
- C-C: tert-butyl radical, C[C](C)C + ON=Cc1n[nH]c2cc(C(O)c3ccncc3)n[c]c12; 3.951
- N-H: CC(C)(C)c1nc(C(O)c2ccncc2)cc2c1C(C=NO)=N[N]2 + hydrogen atom, [H]; 4.044
- C-H: CC(C)(C)c1nc(C(O)c2ccncc2)cc2[nH]nc([C]=NO)c12 + hydrogen atom, [H]; 4.348
- C-H: [CH2]C(C)(C)c1nc(C(O)c2ccncc2)cc2[nH]nc(C=NO)c12 + hydrogen atom, [H]; 4.360
- C-H: CC(C)(C)c1nc(C(O)c2c[c]ncc2)cc2[nH]nc(C=NO)c12 + hydrogen atom, [H]; 4.648
- O-H: CC(C)(C)c1nc(C([O])c2ccncc2)cc2[nH]nc(C=NO)c12 + hydrogen atom, [H]; 4.718
- C-C: CC(C)(C)c1nc(C(O)c2ccncc2)cc2[nH]n[c]c12 + [CH]=NO; 4.752
- C-H: CC(C)(C)c1nc(C(O)c2[c]cncc2)cc2[nH]nc(C=NO)c12 + hydrogen atom, [H]; 4.896
- C-H: CC(C)(C)c1nc(C(O)c2ccncc2)[c]c2[nH]nc(C=NO)c12 + hydrogen atom, [H]; 4.981